Geometry and vibrations of N[C@H]1CC[C@@H](O)CC1, C6H13NO (computed, isolated molecules, Å, at the energy minimum)

21
N[C@H]1CC[C@@H](O)CC1 C6H13NO
N 0.0160 2.4387 1.0146
C -0.0976 0.9912 0.8512
C -1.2332 0.5493 -0.0703
C -1.2811 -0.9685 -0.2211
C 0.0449 -1.5205 -0.7139
O 0.2158 -1.0408 -2.0475
C 1.1878 -1.0708 0.1881
C 1.2289 0.4454 0.3428
H 0.1860 2.8653 0.1110
H -0.8598 2.8222 1.3485
H -0.2784 0.5733 1.8479
H -2.1859 0.9168 0.3177
H -1.0827 1.0063 -1.0517
H -1.5044 -1.4298 0.7446
H -2.0695 -1.2627 -0.9139
H -0.0011 -2.6140 -0.7260
H 1.0556 -1.3669 -2.3767
H 2.1365 -1.4411 -0.2090
H 1.0547 -1.5394 1.1674
H 1.4415 0.9035 -0.6276
H 2.0261 0.7422 1.0240

Vibrational wavenumbers, cm⁻¹: 115, 202, 242, 244, 273, 336, 374, 400, 435, 497, 500, 695, 786, 818, 841, 878, 927, 948, 988, 993, 1053, 1064, 1090, 1116, 1136, 1148, 1190, 1229, 1257, 1288, 1301, 1340, 1365, 1374, 1388, 1393, 1403, 1426, 1441, 1478, 1487, 1491, 1503, 1657, 3005, 3007, 3023, 3028, 3032, 3038, 3064, 3076, 3093, 3094, 3481, 3566, 3838
Zero-point energy: 5.236 eV
Entropy at 298.15 K (vibrations below 60 cm^-1 counted as 60): 361.7 J/(mol K)
Rotational constants (GHz): 3.387, 1.574, 1.348